**Electron affinities of radicals, calculated (gas phase, 298.15 K, ±0.5 kcal/mol)**

radical	anion	electron affinity (kcal/mol)
CC(C)C1=CC=N[N]1	CC(C)c1ccn[n-]1	65.7
CCC1=N[N]C(c2cccs2)=C1	CCc1cc(-c2cccs2)[n-]n1	64.3
CCc1cc(C([O])=O)n[nH]1	CCc1cc(C(=O)[O-])n[nH]1	77.3
CCC1=CC(C(=O)O)=N[N]1	CCc1cc(C(=O)O)n[n-]1	86.7
CCC1=CC(C(=O)OC)=N[N]1	CCc1cc(C(=O)OC)n[n-]1	77.1
CCC1=N[N]C(C2CC2)=C1	CCc1cc(C2CC2)[n-]n1	60.8
CCc1cc(C[NH])[nH]n1	CCc1cc(C[NH-])[nH]n1	32.2
CCC1=N[N]C(CN)=C1	CCc1cc(CN)[n-]n1	65.2
CCc1cc(C[NH])n[nH]1	CCc1cc(C[NH-])n[nH]1	18.0
CCC1=CC(CN)=N[N]1	CCc1cc(CN)n[n-]1	65.1
CCc1cc(C[O])n[nH]1	CCc1cc(C[O-])n[nH]1	43.2
CCC1=CC(CO)=N[N]1	CCc1cc(CO)n[n-]1	70.0
CCC1=N[N]C(Cc2ccccc2)=C1	CCc1cc(Cc2ccccc2)[n-]n1	65.4
CCC1=CC(N(C)C)=N[N]1	CCc1cc(N(C)C)n[n-]1	47.2
CCc1cc([N]C(C)=O)[nH]n1	CCc1cc([N-]C(C)=O)[nH]n1	64.8
[CH2]C(=O)Nc1cc(CC)n[nH]1	[CH2-]C(=O)Nc1cc(CC)n[nH]1	51.6
CCC1=N[N]C(NC(C)=O)=C1	CCc1cc(NC(C)=O)[n-]n1	64.2
CCc1cc([S])[nH]n1	CCc1cc([S-])[nH]n1	56.8
CCC1=N[N]C(S)=C1	CCc1cc(S)[n-]n1	63.1